## Bonds broken and formed, calculated (isolated molecules, 298.15 K, bond dissociation enthalpies in kJ/mol, from a machine-learned potential, ±2 kJ/mol)

CC(CN)CCCN + BrBr (bromine) -> NBr + CC(CN)CCCBr
Broken: N-C in CC(CN)CCCN 357, Br-Br in BrBr (bromine) 192
Formed: N-Br in NBr 218, C-Br in CC(CN)CCCBr 300
ΔH = 549 - 518 = 31 kJ/mol